**Proton affinities (calculated, gas phase, 298.15 K, machine-learned potential, ±0.5 kcal/mol)**

CSCC(=O)OCF

ion formed: atom | proton affinity (kcal/mol)
- C[SH+]CC(=O)OCF: S | 197.3
- CSCC(=[OH+])OCF: O | 196.3

CN(C=Cc1ccc(C(F)(F)F)cc1)CF

- C[NH+](C=Cc1ccc(C(F)(F)F)cc1)CF: N | 207.0

CC(C(=O)O)[Si](C)(C)C

- CC(C(O)=[OH+])[Si](C)(C)C: O | 203.4

CSNC(N)=O

- CSNC(N)=[OH+]: O | 210.2
- C[SH+]NC(N)=O: S | 197.3

CN(C)CC(Br)CO

- C[NH+](C)CC(Br)CO: N | 229.6

C=CC(OC=CN)C(F)F

- C=CC(OC=C[NH3+])C(F)F: N | 215.7

Nc1c[nH]c(-c2ccccc2)n1

- Nc1c[nH]c(-c2ccccc2)[nH+]1: N | 233.4
- [NH3+]c1c[nH]c(-c2ccccc2)n1: N | 216.1